**Computed geometry of NC[C@H]1CC[C@@H]1Cl, C5H10ClN (isolated molecules, Å, at the energy minimum)**

Rotational constants (GHz): 3.079, 1.525, 1.172

17
C5H10ClN
H -0.8442 2.1051 -0.4189
H -0.3080 -1.4501 1.7809
H 2.1070 -0.9663 1.3548
N -1.5571 0.4005 -1.3649
C 1.2798 0.1685 -0.2971
H -1.9756 1.2040 0.5809
C -1.1591 1.0975 -0.1419
C 0.0108 0.4081 0.5257
H -2.1461 0.9951 -1.9303
H 0.2756 0.9311 1.4460
Cl 2.5480 1.4155 -0.2427
C -0.0039 -1.1192 0.7915
H 1.9110 -1.9809 -0.0958
H -0.5756 -1.6530 0.0342
C 1.5086 -1.1403 0.4628
H -2.1067 -0.4185 -1.1432
H 1.0355 0.0029 -1.3422